Computed bond lengths and angles (isolated molecules, atoms numbered as in the SMILES, hydrogens last)

**CCO[C@]1([Si](C)(C)C)C[C@@](F)(C(F)(F)F)C[C@H](OCN)S1**

bond: length (Å)
- C1-C2: 1.509
- C2-O3: 1.419
- O3-C4: 1.421
- C4-Si5: 1.930
- Si5-C6: 1.867
- Si5-C7: 1.866
- Si5-C8: 1.868
- C4-C9: 1.526
- C9-C10: 1.528
- C10-F11: 1.385
- C10-C12: 1.532
- C12-F13: 1.330
- C12-F14: 1.342
- C12-F15: 1.333
- C10-C16: 1.522
- C16-C17: 1.517
- C17-O18: 1.398
- O18-C19: 1.432
- C19-N20: 1.428
- C17-S21: 1.849
- S21-C4: 1.833

angle: value (degrees)
- C1-C2-O3: 107.4
- C2-O3-C4: 116.6
- O3-C4-Si5: 114.5
- O3-C4-C9: 104.8
- O3-C4-S21: 113.1
- Si5-C4-C9: 108.9
- Si5-C4-S21: 106.1
- C9-C4-S21: 109.4
- C4-Si5-C6: 108.1
- C4-Si5-C7: 107.1
- C4-Si5-C8: 111.7
- C6-Si5-C7: 109.9
- C6-Si5-C8: 108.6
- C7-Si5-C8: 111.4

**CCO[C@]12C[C@H](C(=O)OC)CN[C@H]1C[C@H](Sc1ccnnn1)N2**

bond: length (Å)
- C1-C2: 1.510
- C2-O3: 1.421
- O3-C4: 1.417
- C4-C5: 1.522
- C5-C6: 1.523
- C6-C7: 1.507
- C7=O8: 1.205
- C7-O9: 1.344
- O9-C10: 1.433
- C6-C11: 1.539
- C11-N12: 1.449
- N12-C13: 1.456
- C13-C14: 1.523
- C14-C15: 1.538
- C15-S16: 1.833
- S16-C17: 1.741
- C17:C18: 1.396
- C18:C19: 1.370
- C19:N20: 1.346
- N20:N21: 1.311
- N21:N22: 1.331
- C15-N23: 1.454
- C13-C4: 1.540
- N22:C17: 1.338
- N23-C4: 1.456

angle: value (degrees)
- C1-C2-O3: 107.5
- C2-O3-C4: 115.7
- O3-C4-C5: 111.5
- O3-C4-C13: 104.1
- O3-C4-N23: 109.7
- C5-C4-C13: 114.6
- C5-C4-N23: 112.0
- C13-C4-N23: 104.4
- C4-C5-C6: 112.5
- C5-C6-C7: 111.1
- C5-C6-C11: 109.5
- C7-C6-C11: 108.9
- C6-C7-O8: 125.4
- C6-C7-O9: 111.1